Reaction enthalpies from bond strengths (computed, isolated molecules, 298.15 K, bond dissociation enthalpies in kJ/mol, from a machine-learned potential, ±2 kJ/mol)

CC(C)(C)c1cc(F)n[nH]1 + hydrogen sulfide, S -> CC(C)(C)c1cc(S)n[nH]1 + hydrogen fluoride, F
Broken: C-F in CC(C)(C)c1cc(F)n[nH]1 542, S-H in hydrogen sulfide, S 380
Formed: C-S in CC(C)(C)c1cc(S)n[nH]1 385, F-H in hydrogen fluoride, F 570
ΔH = 922 - 955 = -33 kJ/mol